Isomers, calculated (gas phase, 298.15 K, machine-learned potential, ±1.2 kJ/mol)

**C17H23NO**

isomer	relative enthalpy (kJ/mol)
O=C(Cc1ccccc1)[C@@]12CCCC[C@@H]1NCCC2	0.0
O=C(Cc1ccccc1)[C@@]12CCCC[C@H]1NCCC2	3.0

**C13H14OS**

isomer	relative enthalpy (kJ/mol)
C=C[C@@H](S/C=C/c1ccccc1)[C@@H]1CO1	0.0
C=C[C@@H](S/C=C/c1ccccc1)[C@H]1CO1	2.8
C=C[C@@H](S/C=C\c1ccccc1)[C@@H]1CO1	2.9
C=C[C@@H](S/C=C\c1ccccc1)[C@H]1CO1	4.1

**C14H21N3O2**

isomer	relative enthalpy (kJ/mol)
C[C@@]1(N)CCN[C@@]1(C=O)C(=O)[C@@H]1CCCC[C@H]1C#N	0.0
C[C@@]1(N)CCN[C@@]1(C=O)C(=O)[C@H]1CCCC[C@H]1C#N	2.3
C[C@@]1(N)CCN[C@@]1(C=O)C(=O)[C@H]1CCCC[C@@H]1C#N	4.0
C[C@@]1(N)CCN[C@@]1(C=O)C(=O)[C@@H]1CCCC[C@@H]1C#N	4.1

**C5H9Cl**

isomer	relative enthalpy (kJ/mol)
CC/C(C)=C\Cl	0.0
CC[C@@H]1C[C@H]1Cl	43.0